Effects of one substituent (computed, gas phase, 298.15 K, ±0.02 eV)

**Bond dissociation enthalpy**

substituent: molecule; product; bond dissociation enthalpy (eV)
methylthio: CSCCCCCF; [CH2]CSC + [CH2]CCF; 3.824
carboxy: O=C(O)CCCCCF; [CH2]CC(=O)O + [CH2]CCF; 3.838
methyl: CCCCCCF; [CH2]CC + [CH2]CCF; 3.862
hydroxy: OCCCCCF; [CH2]CO + [CH2]CCF; 3.865
chloro: FCCCCCCl; [CH2]CCF + [CH2]CCl; 3.867
phenyl: FCCCCCc1ccccc1; [CH2]CCF + [CH2]Cc1ccccc1; 3.896
fluoro: FCCCCCF; [CH2]CF + [CH2]CCF; 3.900
cyano: N#CCCCCCF; [CH2]CC#N + [CH2]CCF; 3.938

amino: NCOC(=O)C(O)c1ccccc1; NCO[C]=O + O[CH]c1ccccc1; 3.347
fluoro: O=C(OCF)C(O)c1ccccc1; O=[C]OCF + O[CH]c1ccccc1; 3.369
methyl: CCOC(=O)C(O)c1ccccc1; CCO[C]=O + O[CH]c1ccccc1; 3.390
H: COC(=O)C(O)c1ccccc1; CO[C]=O + O[CH]c1ccccc1; 3.394
chloro: O=C(OCCl)C(O)c1ccccc1; O=[C]OCCl + O[CH]c1ccccc1; 3.401
cyano: N#CCOC(=O)C(O)c1ccccc1; N#CCO[C]=O + O[CH]c1ccccc1; 3.442
hydroxymethyl: O=C(OCCO)C(O)c1ccccc1; O=[C]OCCO + O[CH]c1ccccc1; 3.448
acetoxy: CC(=O)OCOC(=O)C(O)c1ccccc1; CC(=O)OCO[C]=O + O[CH]c1ccccc1; 3.462

**Proton affinity**

substituent: molecule; product; proton affinity (eV)
nitro: O=Cc1cccnc1[N+](=O)[O-]; O=Cc1ccc[nH+]c1[N+](=O)[O-]; 8.798
trifluoromethyl: O=Cc1cccnc1C(F)(F)F; O=Cc1ccc[nH+]c1C(F)(F)F; 8.994
bromo: O=Cc1cccnc1Br; O=Cc1ccc[nH+]c1Br; 9.139
methylsulfonyl: CS(=O)(=O)c1ncccc1C=O; CS(=O)(=O)c1[nH+]cccc1C=O; 9.140
formyl: O=Cc1cccnc1C=O; O=Cc1ccc[nH+]c1C=O; 9.272
mercapto: O=Cc1cccnc1S; O=Cc1ccc[nH+]c1S; 9.438
methoxycarbonyl: COC(=O)c1ncccc1C=O; COC(=O)c1[nH+]cccc1C=O; 9.530
dimethylamino: CN(C)c1ncccc1C=O; CN(C)c1[nH+]cccc1C=O; 9.809